# Isomers, computed (gas phase, 298.15 K, machine-learned potential, ±1.8 kJ/mol)

## C9H16S

isomer                    enthalpy above the lowest of these (kJ/mol)
CC(C)[C@@H]1C=CCC[C@H]1S  0.0
C=C[C@H]1CC[C@H](SC)CC1   15.5
C1CC[C@@H]2CC[C@H]2CSC1   50.1

## C8H8O

isomer                     enthalpy above the lowest of these (kJ/mol)
C=Cc1cccc(O)c1             0.0
C=C/C=C/c1ccco1            99.6
C1=C(c2ccco2)CC1           146.2
C#C[C@@H]1CO[C@@H](C#C)C1  341.3